Distorted molecules: calculated positions (Å) and forces (meV/Å, ±9); atoms in the order of the SMILES, hydrogens last

**CC#C/C=C\[C@H](O)C(=O)O**

Energy above the relaxed shape: 9620 meV

atom x y z Fx Fy Fz
C1 0.874 -2.495 2.202 12495 1956 -5687
C2 1.179 -1.286 1.304 109 5858 -3827
C3 1.276 -0.187 0.560 -48 -4790 2770
C4 1.453 1.172 -0.514 21108 -8515 20030
C5 0.593 1.307 -1.166 -22256 7054 -18310
C6 -0.863 0.616 -1.499 4693 -991 895
O7 -1.183 0.965 -2.855 -3025 801 4332
C8 -1.927 1.165 -0.333 2883 -3536 -4565
O9 -2.973 1.643 -0.833 2802 -853 3819
O10 -1.338 0.693 0.806 -13021 7979 -317
H11 0.025 -2.401 2.402 -12814 421 3461
H12 1.573 -2.386 2.949 1005 -28 2238
H13 1.214 -3.285 1.603 -324 -1653 -559
H14 2.453 1.451 -0.153 -850 938 -1152
H15 0.671 2.279 -1.783 -359 -1422 321
H16 -0.462 -0.526 -1.370 -1929 2253 -157
H17 -2.027 1.396 -2.392 1033 -341 -3111
H18 -0.637 0.240 0.933 8496 -5131 -179

**O=C[C@H](CC(F)(F)F)c1ccc(Cl)cc1**

Energy above the relaxed shape: 2047 meV

atom x y z Fx Fy Fz
O1 -2.876 -1.679 0.291 -3545 -6303 3165
C2 -2.391 -0.789 -0.209 986 7038 -1805
C3 -1.028 -0.706 -0.629 5510 2640 -4395
C4 -0.159 -1.914 -0.538 -3551 -4978 1339
C5 1.098 -2.145 -1.214 877 3138 -2844
F6 1.586 -3.360 -1.191 -194 -238 341
F7 0.925 -1.768 -2.539 -146 -1001 123
F8 2.032 -1.274 -0.842 975 -189 1010
C9 -0.213 0.436 0.024 -1374 1527 -265
C10 0.329 1.528 -0.697 31 -398 2504
C11 0.923 2.593 0.016 -33 -1538 -1963
C12 1.076 2.591 1.350 -2793 -2945 2271
Cl13 1.708 3.838 2.201 1447 2226 1089
C14 0.423 1.574 2.132 -77 -1012 -2380
C15 -0.230 0.511 1.417 3029 4237 -981
H16 -2.918 0.237 -0.294 310 -985 -177
H17 -0.961 -0.376 -1.775 -755 -711 2080
H18 -0.038 -2.212 0.515 70 115 -205
H19 -0.787 -2.804 -0.976 828 1338 896
H20 0.381 1.573 -1.742 -230 -155 -1317
H21 1.398 3.342 -0.536 469 1190 -809
H22 0.470 1.569 3.210 -18 115 -13
H23 -0.594 -0.256 1.927 -1814 -3110 2335

**COC[C@H](Cl)Cc1ccc(OC)cc1**

Energy above the relaxed shape: 297 meV

atom x y z Fx Fy Fz
C1 3.165 2.022 0.880 14 -19 -16
O2 2.277 1.340 1.737 4 -11 -7
C3 2.237 -0.036 1.436 372 -164 31
C4 1.216 -0.675 2.355 875 212 -437
Cl5 1.232 -2.436 2.011 -101 112 3
C6 -0.124 -0.043 2.149 -2878 -2957 2923
C7 -0.724 -0.085 0.808 241 515 -1030
C8 -0.515 1.021 -0.022 -127 16 -325
C9 -0.978 1.039 -1.326 -37 42 -10
C10 -1.671 -0.061 -1.835 9 4 -2
O11 -2.089 0.047 -3.125 12 20 -3
C12 -2.786 -1.057 -3.665 -8 -35 15
C13 -1.896 -1.169 -1.025 -21 23 20
C14 -1.422 -1.168 0.287 51 -52 176
H15 3.144 3.072 1.157 -3 4 6
H16 4.185 1.641 0.987 -14 8 -2
H17 2.858 1.915 -0.166 0 5 16
H18 1.943 -0.197 0.392 -1 -4 6
H19 3.217 -0.497 1.592 49 36 -36
H20 1.543 -0.578 3.388 -117 38 -14
H21 -0.145 0.920 2.598 276 963 28
H22 -0.855 -0.668 2.865 1372 1222 -1324
H23 0.022 1.877 0.367 8 -30 -9
H24 -0.822 1.893 -1.968 0 15 -13
H25 -3.709 -1.250 -3.114 7 4 -2
H26 -2.168 -1.956 -3.659 -8 10 -7
H27 -3.027 -0.789 -4.689 7 5 -1
H28 -2.435 -2.029 -1.391 10 16 17
H29 -1.601 -2.034 0.910 12 1 -2

**O=C(CCl)CCC(=O)c1ccccc1**

Energy above the relaxed shape: 1384 meV

atom x y z Fx Fy Fz
O1 0.687 3.049 -0.255 -2267 -768 23
C2 -0.522 2.902 0.009 3546 2001 769
C3 -1.064 3.704 1.144 3058 4224 408
Cl4 -2.517 4.589 0.738 -754 73 -166
C5 -1.441 2.025 -0.674 -1409 -2110 -136
C6 -0.772 0.714 -1.022 4603 654 607
C7 -0.169 -0.020 0.241 -2327 -216 -688
O8 -0.434 0.428 1.333 478 431 487
C9 0.421 -1.407 0.098 -474 3337 1185
C10 0.829 -2.015 1.274 -696 173 599
C11 1.442 -3.238 1.141 334 -454 1292
C12 1.662 -3.819 -0.072 868 418 -2979
C13 1.347 -3.078 -1.252 -362 -1666 533
C14 0.675 -1.877 -1.147 867 -1474 -1257
H15 -1.203 3.113 1.981 -626 -1333 1547
H16 -0.245 4.599 1.522 -2071 -2761 -1353
H17 -1.814 2.535 -1.548 -101 102 -454
H18 -2.327 1.817 -0.036 539 273 -304
H19 -1.315 0.000 -1.531 -1596 -1208 -1129
H20 0.182 0.886 -1.660 -1607 42 691
H21 0.580 -1.549 2.265 475 -487 -1271
H22 1.804 -3.751 2.002 30 -282 628
H23 2.240 -4.743 -0.229 -541 382 511
H24 1.474 -3.521 -2.240 288 101 345
H25 0.420 -1.411 -2.079 -255 549 113

**C[S@](=O)/C=C/C=C/C=C\C(C)(C)C**

Energy above the relaxed shape: 1592 meV

atom x y z Fx Fy Fz
C1 3.353 4.937 0.829 -1601 1505 -169
S2 2.604 3.831 2.031 1544 1379 1651
O3 3.484 2.656 2.106 102 -634 -207
C4 1.144 3.455 1.254 3275 -3656 61
C5 0.941 2.180 0.950 -2567 -683 -1150
C6 -0.306 1.727 0.341 866 -3382 -332
C7 -0.542 0.375 -0.002 374 2626 767
C8 -1.813 -0.056 -0.602 4945 -2842 1502
C9 -2.080 -1.327 -0.904 21 -884 387
C10 -1.309 -2.670 -0.698 -322 3492 -340
C11 -2.187 -3.770 -1.123 867 395 -3547
C12 -1.031 -2.838 0.724 887 -189 3296
C13 -0.026 -2.571 -1.479 1647 -1979 -1364
H14 3.518 4.377 -0.077 12 -88 -404
H15 2.636 5.831 0.668 1141 -1449 113
H16 4.287 5.311 1.228 79 -77 204
H17 0.539 4.214 1.157 -3423 3636 -715
H18 1.605 1.379 1.114 1299 -291 474
H19 -1.021 2.448 0.107 -1241 1029 -313
H20 0.257 -0.336 0.238 -496 271 -154
H21 -2.434 0.684 -0.790 -3161 3114 -931
H22 -3.058 -1.457 -1.263 -1261 -389 -729
H23 -2.432 -3.643 -2.204 37 -45 542
H24 -3.087 -3.803 -0.627 -1820 -253 1434
H25 -1.628 -4.658 -1.089 397 -1546 409
H26 -1.913 -2.844 1.372 -233 -22 -363
H27 -0.392 -2.084 1.196 -58 175 -453
H28 -0.506 -3.764 0.967 -52 -270 -378
H29 0.512 -3.598 -1.383 -362 1794 220
H30 0.655 -1.703 -1.256 -785 -1124 37
H31 -0.223 -2.565 -2.569 -111 388 453

**COC[C@H]1C=CCC[C@H]1[N+](=O)[O-]**

Energy above the relaxed shape: 2082 meV

atom x y z Fx Fy Fz
C1 -1.240 -0.829 3.079 428 6077 405
O2 -0.147 -0.831 2.264 825 -726 -3033
C3 -0.543 -1.025 0.835 1280 -1134 1642
C4 0.702 -0.680 -0.022 -876 -3056 308
C5 0.573 -1.414 -1.386 -640 1642 -563
C6 0.313 -0.667 -2.522 878 -5278 -132
C7 0.168 0.743 -2.648 2660 2853 2149
C8 0.036 1.326 -1.176 -6472 4134 -3586
C9 0.869 0.771 -0.178 4701 295 -791
N10 0.843 1.491 1.090 -6099 1021 -619
O11 1.789 1.548 1.760 3175 184 2104
O12 -0.305 1.985 1.372 2126 -634 -186
H13 -1.907 0.087 2.847 591 -1349 114
H14 -1.762 -1.655 3.058 -2825 -4417 -275
H15 -0.914 -0.632 4.074 423 -76 792
H16 -1.386 -0.398 0.646 -475 742 -283
H17 -0.902 -2.081 0.643 628 869 405
H18 1.592 -1.101 0.470 -407 99 150
H19 0.605 -2.551 -1.380 128 1780 -140
H20 0.332 -1.296 -3.449 -310 743 677
H21 -0.590 1.101 -3.329 -351 -63 146
H22 1.151 1.208 -2.989 -987 -687 -186
H23 -1.132 1.186 -0.971 2406 15 157
H24 0.042 2.516 -1.263 503 -2490 406
H25 1.957 0.978 -0.504 -1309 -542 339

**CC(=O)ONCCCl**

Energy above the relaxed shape: 1034 meV

atom x y z Fx Fy Fz
C1 1.029 -1.995 1.614 2157 -3198 -449
C2 0.460 -1.588 0.290 191 -312 -152
O3 0.755 -2.044 -0.784 -35 50 -39
O4 -0.470 -0.616 0.452 9 -17 116
N5 -1.052 -0.162 -0.788 16 9 -14
C6 -0.345 1.058 -1.164 -1 1 -30
C7 -0.809 2.199 -0.286 -14 10 17
Cl8 0.044 3.697 -0.740 -1 -4 -1
H9 1.808 -3.156 1.445 -2617 3897 559
H10 0.227 -2.170 2.327 105 -230 4
H11 1.650 -1.188 1.999 176 -197 -21
H12 -0.784 -0.890 -1.449 4 -4 -2
H13 -0.611 1.259 -2.202 1 -3 15
H14 0.741 0.945 -1.104 0 -5 2
H15 -0.590 2.006 0.760 2 -2 -8
H16 -1.873 2.373 -0.408 7 1 2